Isomers (computed, isolated molecules, 298.15 K, ±0.3 kcal/mol)

C11H23N5O2S:

isomer,enthalpy above the lowest of these (kcal/mol)
CN(C)[C@@H]1[C@H](S(N)(=O)=O)N[C@]23CNC[C@H]2NCC[C@@H]13,0.0
CN(C)[C@@H]1[C@@H]2CCN[C@H]3CNC[C@]32N[C@@H]1S(N)(=O)=O,1.1
CN(C)[C@@H]1[C@@H]2CCN[C@@H]3CNC[C@@]32N[C@@H]1S(N)(=O)=O,5.9
CN(C)[C@@H]1[C@H](S(N)(=O)=O)N[C@]23CNC[C@@H]2NCC[C@@H]13,27.7

C16H29N3O3:

isomer,enthalpy above the lowest of these (kcal/mol)
CN[C@@H]1CC[C@H](OC)[C@@H]1NC(=O)[C@@H]1CCC[C@H]2C[C@@]2(NO)C1,0.0
CN[C@@H]1CC[C@H](OC)[C@@H]1NC(=O)[C@@H]1CCC[C@@H]2C[C@]2(NO)C1,4.7
CN[C@@H]1CC[C@@H](OC)[C@@H]1NC(=O)[C@H]1CCC[C@H]2C[C@]2(NO)C1,15.4
CN[C@@H]1CC[C@@H](OC)[C@@H]1NC(=O)[C@@H]1CCC[C@@H]2C[C@@]2(NO)C1,18.7

C16H25F3N2O3:

isomer,enthalpy above the lowest of these (kcal/mol)
CC(=O)N1CCC[C@@H](O[C@@H]2N[C@@H](OC(F)(F)F)[C@H]3CCCC[C@@H]32)C1,0.0
CC(=O)N1CCC[C@@H](O[C@H]2N[C@@H](OC(F)(F)F)[C@H]3CCCC[C@@H]32)C1,0.9
CC(=O)N1CCC[C@@H](O[C@H]2N[C@@H](OC(F)(F)F)[C@@H]3CCCC[C@@H]32)C1,1.7
CC(=O)N1CCC[C@@H](O[C@@H]2N[C@@H](OC(F)(F)F)[C@H]3CCCC[C@H]32)C1,3.8